Reaction enthalpies from bond strengths (calculated, gas phase, 298.15 K, bond dissociation enthalpies in kJ/mol, machine-learned potential, ±2 kJ/mol)

CC(O)(O)CCCO + N → CC(N)(O)CCCO + O: ΔH -0.6 kJ/mol
  broken: C-O in CC(O)(O)CCCO 421.1, N-H in N 448.6
  formed: C-N in CC(N)(O)CCCO 373.9, O-H in O 496.4

CC(C)(C)Cl + BrBr → CBr + CC(C)(Cl)Br: ΔH -5.4 kJ/mol
  broken: C-C in CC(C)(C)Cl 367.5, Br-Br in BrBr 192.5
  formed: C-Br in CBr 293.5, C-Br in CC(C)(Cl)Br 271.9

COCC(O)OC(C)=O + ClCl → Cl + COCC(O)OC(=O)CCl: ΔH -95.5 kJ/mol
  broken: H-C in COCC(O)OC(C)=O 418.7, Cl-Cl in ClCl 242.0
  formed: H-Cl in Cl 431.1, C-Cl in COCC(O)OC(=O)CCl 325.1

C#CCC(C)(C)S + O → CO + C#CCC(C)S: ΔH 74.3 kJ/mol
  broken: C-C in C#CCC(C)(C)S 353.3, O-H in O 496.4
  formed: C-O in CO 384.1, C-H in C#CCC(C)S 391.3

O=CCSCCCO + C → CCCO + CSCC=O: ΔH 20.5 kJ/mol
  broken: C-C in O=CCSCCCO 354.5, C-H in C 438.0
  formed: C-C in CCCO 375.3, C-H in CSCC=O 396.7

SCNCC1CC1 + ClCl → SCNCCl + ClC1CC1: ΔH -92.8 kJ/mol
  broken: C-C in SCNCC1CC1 384.5, Cl-Cl in ClCl 242.0
  formed: C-Cl in SCNCCl 335.5, C-Cl in ClC1CC1 383.8